Isomers of C7H8N2O2 (calculated, isolated molecules, 298.15 K, ±2 kJ/mol):

isomer	ΔH relative to the lowest isomer listed (kJ/mol)
CC(=O)Nc1ccc(C=O)[nH]1	55
C=C(C)c1ccc([N+](=O)[O-])[nH]1	394
Nc1ncccc1CC(=O)O	0
COC(=O)c1cccnc1N	31
O=[N+]([O-])c1ccc(C2CC2)[nH]1	439